# Reaction thermochemistry, computed (isolated molecules, 298.15 K, machine-learned potential, ±0.02 eV)

{"reaction": "CSC1CN(O)CCO1 + ClCl ⇌ CSC1CN(O)C(Cl)CO1 + Cl", "type": "chlorination of a saturated carbon", "delta_h_ev": -1.327}
{"reaction": "CC(O)C(N)=O ⇌ CC(=O)C(N)=O + [H][H]", "type": "loss of hydrogen from the alcohol", "delta_h_ev": 0.690}
{"reaction": "CCCC(=O)O + CN ⇌ CCCC(=O)NC + O", "type": "condensation of the acid with methylamine", "delta_h_ev": -0.264}
{"reaction": "COCCC#CCF + C ⇌ C#CCCOC + CCF", "type": "exchange of groups with methane", "delta_h_ev": 0.070}
{"reaction": "CC1CCSC1P(C)C + OO ⇌ CC1CCS(=O)C1P(C)C + O", "type": "oxidation of the sulfur atom with hydrogen peroxide", "delta_h_ev": -2.228}
{"reaction": "N=C(Cl)CN + C ⇌ CCN + N=CCl", "type": "exchange of groups with methane", "delta_h_ev": 0.436}
{"reaction": "O=[N+]([O-])c1conn1 + ClCl ⇌ O=[N+]([O-])c1nnoc1Cl + Cl", "type": "chlorination of the aromatic ring", "delta_h_ev": -0.964}